# Calculated electron affinities of radicals (gas phase, 298.15 K, ±0.5 kcal/mol)

| radical | anion | electron affinity (kcal/mol) |
| --- | --- | --- |
| CCCC(C)[CH]C(N)=O | CCCC(C)[CH-]C(N)=O | 36.4 |
| CCCC(C)CC([NH])=O | CCCC(C)CC([NH-])=O | 66.0 |